Calculated heats of reaction (isolated molecules, 298.15 K, from a machine-learned potential, ±0.7 kcal/mol):

reaction: ΔH (kcal/mol)
CC(=O)Oc1coc(CN)n1 + chlorine, ClCl = CC(=O)Oc1coc(C(N)Cl)n1 + hydrogen chloride, Cl: -31.5
CC(=O)Oc1coc(CN)n1 + chlorine, ClCl = NCc1nc(OC(=O)CCl)co1 + hydrogen chloride, Cl: -22.3
CC(=O)Oc1coc(CN)n1 + nitric acid, O[N+](=O)[O-] = CC(=O)Oc1nc(CN)oc1[N+](=O)[O-] + water, O: -21.3
CC(=O)Oc1coc(CN)n1 + water, O = acetic acid, CC(=O)O + NCc1nc(O)co1: -1.9
CC(=O)Oc1coc(CN)n1 + chlorine, ClCl = CC(=O)Oc1nc(CN)oc1Cl + hydrogen chloride, Cl: -23.1
CC(=O)Oc1coc(CN)n1 + methane, C = CC(=O)Oc1coc(C)n1 + methylamine, CN: 3.5
CC(=O)Nc1nc([N+](=O)[O-])cs1 + 3 hydrogen, [H][H] = CC(=O)Nc1nc(N)cs1 + 2 water, O: -113.6
CC(=O)Nc1nc([N+](=O)[O-])cs1 + water, O = acetic acid, CC(=O)O + Nc1nc([N+](=O)[O-])cs1: 2.9
CC(=O)Nc1nc([N+](=O)[O-])cs1 + chlorine, ClCl = CC(=O)Nc1nc([N+](=O)[O-])c(Cl)s1 + hydrogen chloride, Cl: -20.7
CC(=O)Nc1nc([N+](=O)[O-])cs1 + chlorine, ClCl = O=C(CCl)Nc1nc([N+](=O)[O-])cs1 + hydrogen chloride, Cl: -25.2
CC(=O)Nc1nc([N+](=O)[O-])cs1 + nitric acid, O[N+](=O)[O-] = CC(=O)Nc1nc([N+](=O)[O-])c([N+](=O)[O-])s1 + water, O: -16.4
CC(=O)Nc1nc([N+](=O)[O-])cs1 + methane, C = ethane, CC + O=CNc1nc([N+](=O)[O-])cs1: 10.1
C=C=Cc1ccncc1 + 1,3-butadiene, C=CC=C = C1=CCC(=Cc2ccncc2)CC1: -50.0
C=C=Cc1ccncc1 + hydrogen bromide, Br = C=C(Br)Cc1ccncc1: -24.3
C=C=Cc1ccncc1 + 1,3-butadiene, C=CC=C = C=C1CC=CCC1c1ccncc1: -48.1
C=C=Cc1ccncc1 + water, O = CC(O)=Cc1ccncc1: -27.7
C=C=Cc1ccncc1 + hydrogen chloride, Cl = CC(Cl)=Cc1ccncc1: -26.0
C=C=Cc1ccncc1 + methane, C = allene, C=C=C + Cc1ccncc1: 6.2
C=C=Cc1ccncc1 + chlorine, ClCl = C=C=Cc1ccnc(Cl)c1 + hydrogen chloride, Cl: -30.9
C=C=Cc1ccncc1 + hydrogen, [H][H] = C=CCc1ccncc1: -36.3
2-hydroxyfuran, Oc1ccco1 + nitric acid, O[N+](=O)[O-] = O=[N+]([O-])c1coc(O)c1 + water, O: -27.2
2-hydroxyfuran, Oc1ccco1 + nitric acid, O[N+](=O)[O-] = O=[N+]([O-])c1ccc(O)o1 + water, O: -26.7
2-hydroxyfuran, Oc1ccco1 + chlorine, ClCl = Oc1cc(Cl)co1 + hydrogen chloride, Cl: -26.2
2-hydroxyfuran, Oc1ccco1 + chlorine, ClCl = Oc1occc1Cl + hydrogen chloride, Cl: -25.9